**Reaction energies, computed (gas phase, 298.15 K, ±3 kJ/mol)**

reaction	heat of reaction (kJ/mol)	ΔG (kJ/mol)
CC1CCCNCC1 + ClCl ⇌ CC1CCCNCC1Cl + Cl	-135.7	-133.3
CC1CCCNCC1 + ClCl ⇌ CC1CCNC(Cl)CC1 + Cl	-159.5	-157.4
CC#CC(CCN)(OC)OC + C ⇌ CC#CC(C)(OC)OC + CCN	11.0	0.1
CC#CC(CCN)(OC)OC + ClCl ⇌ CC#CC(CCN)(OC)OCCl + Cl	-127.1	-124.4
CC#CC(CCN)(OC)OC + [H][H] ⇌ CC=CC(CCN)(OC)OC	-169.8	-131.4
CC#CC(CCN)(OC)OC + ClCl ⇌ CC#CC(OC)(OC)C(Cl)CN + Cl	-124.8	-122.5
CC#CC(CCN)(OC)OC + C ⇌ CC#CC(CC)(OC)OC + CN	16.6	7.2
CC(=N)OCC1CC1 + ClCl ⇌ CC(=N)OC(Cl)C1CC1 + Cl	-131.0	-128.1
CC(=N)OCC1CC1 + [H][H] ⇌ CCCCOC(C)=N	-151.9	-119.5
CC(=N)OCC1CC1 + [H][H] ⇌ CC(=N)OCC(C)C	-159.4	-126.1
CC(=N)OCC1CC1 + ClCl ⇌ N=C(CCl)OCC1CC1 + Cl	-109.4	-106.1
CC(=N)OCC1CC1 + [H][H] ⇌ CC(N)OCC1CC1	-53.0	-15.8
CC(=N)OCC1CC1 + C ⇌ CC + N=COCC1CC1	35.7	33.7
C=CCC(O)=CC(C)=O + Cl ⇌ CC(=O)C=C(O)CCCCl	-62.2	-16.8
C=CCC(O)=CC(C)=O + BrBr ⇌ CC(=O)C=C(O)CC(Br)CBr	-120.3	-69.0
C=CCC(O)=CC(C)=O + ClCl ⇌ C=CC(Cl)C(O)=CC(C)=O + Cl	-110.2	-106.9
C=CCC(O)=CC(C)=O + O ⇌ C=CCC(O)(O)CC(C)=O	-26.5	23.3
C=CCC(O)=CC(C)=O + C ⇌ C=CCC(=C)O + CC(C)=O	68.1	56.8
C=CCC(O)=CC(C)=O + NO ⇌ C=CCC(O)=CC(C)=NO + O	-28.5	-21.8
C=CCC(O)=CC(C)=O + [H][H] ⇌ CCCC(O)=CC(C)=O	-129.1	-92.2
C=CCC(O)=CC(C)=O + BrBr ⇌ C=CCC(O)(Br)C(Br)C(C)=O	-64.0	-14.4